**Reaction energies (computed, gas phase, 298.15 K, from a machine-learned potential, ±0.02 eV)**

reaction: type | heat of reaction (eV) | ΔG (eV)
- ONc1ccc(O)nc1 + ClCl ⇌ ONc1cnc(O)c(Cl)c1 + Cl: chlorination of the aromatic ring | -1.161 | -1.139
- ONc1ccc(O)nc1 + O[N+](=O)[O-] ⇌ O=[N+]([O-])c1cc(O)ncc1NO + O: nitration of the aromatic ring with nitric acid | -1.186 | -1.101
- ONc1ccc(O)nc1 + ClCl ⇌ ONc1ccc(O)nc1Cl + Cl: chlorination of the aromatic ring | -1.363 | -1.328
- ONc1ccc(O)nc1 + O[N+](=O)[O-] ⇌ O=[N+]([O-])c1nc(O)ccc1NO + O: nitration of the aromatic ring with nitric acid | -1.281 | -1.195
- NC=CB(O)O + BrBr ⇌ NC(Br)C(Br)B(O)O: addition of bromine to the C=C bond | -0.896 | -0.428
- NC=CB(O)O + Cl ⇌ NC(Cl)CB(O)O: addition of hydrogen chloride to the C=C bond | -0.542 | -0.064
- NC=CB(O)O + Br ⇌ NC(Br)CB(O)O: addition of hydrogen bromide to the C=C bond | -0.614 | -0.138
- NC=CB(O)O + [H][H] ⇌ NCCB(O)O: hydrogenation of the C=C bond | -0.927 | -0.534
- CC(C)(C)C1NC1Br ⇌ CC(C)(C)C1=CN1 + Br: loss of hydrogen bromide | 2.246 | 1.733
- CC(C)(C)C1NC1Br + ClCl ⇌ CC(C)(C)C1NC1(Cl)Br + Cl: chlorination of a saturated carbon | -1.041 | -1.004
- CC(C)(C)C1NC1Br + N ⇌ CC(C)(C)C1NC1N + Br: exchange of bromine for amino | 0.044 | 0.072
- CC(C)(C)C1NC1Br + C ⇌ CC + CC(C)C1NC1Br: exchange of groups with methane | 0.212 | 0.150
- Cc1ccc[nH]1 + O[N+](=O)[O-] ⇌ Cc1cc([N+](=O)[O-])c[nH]1 + O: nitration of the aromatic ring with nitric acid | -1.373 | -1.315
- Cc1ccc[nH]1 + ClCl ⇌ Cc1cc(Cl)c[nH]1 + Cl: chlorination of the aromatic ring | -1.193 | -1.180
- Cc1ccc[nH]1 + O[N+](=O)[O-] ⇌ Cc1ccc([N+](=O)[O-])[nH]1 + O: nitration of the aromatic ring with nitric acid | -1.404 | -1.344
- C#CCOC(=O)CC + ClCl ⇌ C#CC(Cl)OC(=O)CC + Cl: chlorination of a saturated carbon | -1.159 | -1.131
- C#CCOC(=O)CC + C ⇌ C#C + CCOC(=O)CC: exchange of groups with methane | 0.103 | 0.106
- C#CCOC(=O)CC + [H][H] ⇌ C=CCOC(=O)CC: hydrogenation of the C#C bond to C=C | -1.861 | -1.471
- C#CCOC(=O)CC + ClCl ⇌ C#CCOC(=O)C(C)Cl + Cl: chlorination of a saturated carbon | -1.127 | -1.084
- COC(C)=NCC1CC1 + ClCl ⇌ COC(CCl)=NCC1CC1 + Cl: chlorination of a saturated carbon | -1.044 | -1.015
- COC(C)=NCC1CC1 + C ⇌ CC1CC1 + CN=C(C)OC: exchange of groups with methane | 0.211 | 0.095
- COC(C)=NCC1CC1 + [H][H] ⇌ COC(C)=NCC(C)C: opening of the three-membered ring with hydrogen | -1.658 | -1.322
- COC(C)=NCC1CC1 + [H][H] ⇌ CCCCN=C(C)OC: opening of the three-membered ring with hydrogen | -1.569 | -1.244